Calculated geometry and vibrations (isolated molecules, Å, at the energy minimum):

C[P@@](CC(F)F)[C@@]1(C(=O)C(F)(F)F)C[C@@H]1O, C8H10F5O2P

Frequencies (harmonic, cm-1): 36, 38, 43, 57, 74, 123, 130, 133, 168, 187, 215, 234, 236, 244, 296, 300, 342, 376, 396, 418, 453, 470, 477, 521, 528, 566, 626, 716, 722, 751, 762, 832, 841, 877, 879, 908, 935, 960, 1005, 1043, 1072, 1096, 1103, 1149, 1177, 1195, 1216, 1229, 1247, 1258, 1273, 1315, 1333, 1373, 1395, 1424, 1435, 1456, 1472, 1480, 1493, 1770, 3034, 3050, 3094, 3118, 3120, 3141, 3150, 3157, 3247, 3801
Zero-point energy: 477 kJ/mol
Entropy at 298.15 K (vibrations below 60 cm^-1 counted as 60): 555.0 J/(mol K)
Rotational constants (GHz): 0.717, 0.330, 0.305

26
C[P@@](CC(F)F)[C@@]1(C(=O)C(F)(F)F)C[C@@H]1O
H -0.998 2.773 0.475
H 3.334 -0.464 -0.365
C -0.630 2.179 -0.348
O -2.743 0.981 -0.161
C 0.673 -1.832 -0.912
H -1.532 0.846 -1.868
C -0.270 0.734 -0.040
F -0.495 -3.644 -1.836
C -0.479 0.216 1.338
H -2.978 0.048 -0.140
H 1.605 -2.354 -1.142
C -0.059 1.116 2.527
H 2.283 -0.523 1.058
O -0.936 -0.871 1.590
H 2.741 1.038 0.347
H -0.024 2.700 -1.074
F 0.185 0.395 3.609
F -1.039 1.978 2.810
C 2.482 0.005 0.125
F 1.038 1.823 2.244
H 0.350 -2.122 0.088
F -1.577 -1.759 -1.623
P 1.062 -0.029 -1.038
C -0.352 -2.295 -1.908
H -0.116 -2.037 -2.940
C -1.527 1.096 -0.815

C[P@@](CC(F)F)[C@]1(C(=O)C(F)(F)F)C[C@@H]1O, C8H10F5O2P

Frequencies (harmonic, cm-1): 20, 25, 53, 63, 68, 116, 127, 148, 153, 181, 218, 230, 236, 247, 286, 307, 325, 363, 378, 413, 464, 483, 505, 523, 540, 563, 617, 708, 730, 759, 767, 797, 832, 839, 890, 905, 923, 982, 998, 1014, 1079, 1097, 1122, 1137, 1148, 1177, 1210, 1224, 1255, 1258, 1269, 1335, 1339, 1367, 1403, 1428, 1454, 1460, 1468, 1468, 1494, 1768, 3042, 3046, 3101, 3124, 3131, 3136, 3144, 3193, 3236, 3771
Zero-point energy: 477 kJ/mol
Entropy at 298.15 K (vibrations below 60 cm^-1 counted as 60): 556.9 J/(mol K)
Rotational constants (GHz): 0.518, 0.411, 0.313

26
C[P@@](CC(F)F)[C@]1(C(=O)C(F)(F)F)C[C@@H]1O
C 0.640 -0.228 2.561
H 1.034 2.352 -1.796
H 0.121 -1.111 2.192
F 1.949 -0.556 2.735
F -2.731 -1.853 -0.795
F -2.093 -1.027 1.100
C 0.519 0.980 1.671
C -2.493 -0.710 -0.138
C 0.003 -0.364 -0.791
H 1.227 -2.079 -0.078
F 0.137 0.062 3.790
H 1.533 3.107 -0.278
H 1.077 1.791 2.144
H 2.408 -0.714 -1.786
C 0.343 -1.851 -0.661
H -0.463 -2.563 -0.570
O 1.801 -0.932 -2.502
P 1.241 0.747 -0.013
H -0.177 2.696 -0.552
C 0.549 -1.174 -1.966
C -1.405 0.105 -0.881
C 0.850 2.384 -0.724
H -0.530 1.279 1.625
H -0.158 -1.385 -2.755
F -3.626 -0.043 -0.047
O -1.755 1.088 -1.485

C[P@@](CC(F)F)[C@]1(C(=O)C(F)(F)F)C[C@H]1O, C8H10F5O2P

Frequencies (harmonic, cm-1): 19, 34, 47, 59, 72, 96, 131, 148, 167, 178, 192, 208, 236, 246, 273, 312, 334, 355, 399, 415, 448, 472, 481, 526, 528, 567, 626, 708, 725, 764, 780, 816, 844, 866, 902, 909, 918, 974, 1012, 1046, 1068, 1095, 1102, 1151, 1173, 1195, 1210, 1225, 1245, 1250, 1275, 1315, 1336, 1375, 1394, 1421, 1425, 1457, 1468, 1473, 1486, 1767, 3044, 3050, 3098, 3122, 3134, 3144, 3145, 3149, 3245, 3804
Zero-point energy: 477 kJ/mol
Entropy at 298.15 K (vibrations below 60 cm^-1 counted as 60): 560.1 J/(mol K)
Rotational constants (GHz): 0.660, 0.325, 0.267

26
C[P@@](CC(F)F)[C@]1(C(=O)C(F)(F)F)C[C@H]1O
P -0.542 0.682 1.012
H -0.494 -2.931 -0.150
H -1.661 -2.019 0.930
H 2.377 -2.212 1.429
F -1.450 3.561 0.287
O 1.577 -2.738 1.339
H -1.814 0.596 -1.045
F 1.573 -0.700 -3.004
C 0.190 -0.889 0.412
C 0.480 -1.904 1.506
F -0.456 -1.022 -2.360
F 0.996 -2.608 -2.184
C 0.825 -1.288 -2.087
H 1.565 1.788 0.355
H -2.978 2.295 0.356
C -0.650 -2.141 0.571
O 2.344 -0.437 -0.484
C -2.139 2.538 -0.295
H 1.536 1.316 2.062
C -1.224 1.376 -0.563
C 1.216 -0.824 -0.662
H 0.261 -1.606 2.524
H -0.445 1.700 -1.256
F -2.639 3.020 -1.463
C 0.942 1.724 1.246
H 0.608 2.722 1.524

CO[C@H]1CC[C@H]1OC, C6H12O2

Frequencies (harmonic, cm-1): 96, 112, 141, 161, 206, 219, 282, 334, 405, 451, 587, 704, 751, 865, 918, 937, 966, 1021, 1067, 1108, 1131, 1157, 1177, 1187, 1190, 1208, 1238, 1250, 1265, 1267, 1290, 1312, 1383, 1397, 1473, 1477, 1484, 1497, 1498, 1501, 1516, 1525, 2978, 2999, 3006, 3024, 3058, 3077, 3084, 3096, 3138, 3142, 3145, 3154
Zero-point energy: 464 kJ/mol
Entropy at 298.15 K (vibrations below 60 cm^-1 counted as 60): 383.0 J/(mol K)
Rotational constants (GHz): 2.693, 1.836, 1.219

20
CO[C@H]1CC[C@H]1OC
C -0.089 2.439 0.805
H 0.135 2.956 1.733
O 1.282 0.093 -0.568
H 0.828 2.280 0.240
H -2.209 -0.755 1.538
C -0.414 -1.539 0.403
H 1.995 -1.151 -2.064
C -1.779 -0.823 0.543
H 3.195 -0.398 -0.989
H -0.314 -0.693 -1.601
H 2.209 -1.754 -0.405
C 2.213 -0.859 -1.032
H -0.405 -2.565 0.043
H -0.779 3.049 0.213
O -0.697 1.210 1.160
C -0.018 -0.418 -0.579
H -2.519 -1.200 -0.158
H -1.680 1.112 -0.646
H 0.164 -1.455 1.321
C -1.119 0.473 0.043

COCN1[C@@H](/C=C\N)C[C@H](Oc2ccncc2)O[C@H]1C(C)=O, C15H21N3O4

Frequencies (harmonic, cm-1): 25, 34, 38, 45, 46, 55, 80, 108, 132, 139, 152, 159, 170, 199, 213, 233, 252, 269, 290, 328, 363, 375, 396, 399, 419, 423, 455, 505, 530, 540, 548, 567, 609, 638, 649, 666, 671, 684, 739, 745, 756, 827, 834, 850, 856, 879, 938, 954, 967, 972, 975, 994, 1001, 1010, 1022, 1039, 1054, 1068, 1076, 1080, 1112, 1116, 1118, 1124, 1161, 1181, 1199, 1210, 1226, 1238, 1244, 1264, 1265, 1273, 1301, 1319, 1332, 1335, 1338, 1364, 1382, 1387, 1393, 1395, 1409, 1413, 1427, 1449, 1465, 1471, 1472, 1477, 1483, 1502, 1514, 1526, 1533, 1622, 1640, 1676, 1720, 1780, 2996, 3000, 3034, 3036, 3053, 3060, 3067, 3075, 3083, 3122, 3128, 3142, 3167, 3172, 3172, 3177, 3192, 3213, 3233, 3525, 3680
Zero-point energy: 940 kJ/mol
Entropy at 298.15 K (vibrations below 60 cm^-1 counted as 60): 638.7 J/(mol K)
Rotational constants (GHz): 0.414, 0.185, 0.162

43
COCN1[C@@H](/C=C\N)C[C@H](Oc2ccncc2)O[C@H]1C(C)=O
C 0.430 0.406 0.874
C -3.948 0.780 -0.666
H -4.788 1.489 2.958
C 0.688 -1.421 -0.681
H 2.612 2.606 -2.508
H 3.217 2.639 -0.839
N 1.388 -0.518 0.271
H 1.792 -0.334 -2.959
H 3.193 -0.563 -0.718
C -3.121 0.241 0.315
H 2.591 -1.186 -4.168
H 2.712 -3.114 -2.949
H -3.739 0.596 -1.709
H 2.001 -0.261 3.018
C 2.127 -2.300 -2.542
H 0.213 -0.818 -1.466
N 1.947 -1.230 -3.400
C 1.526 0.703 3.189
H 1.824 -3.321 -0.753
H -0.998 -2.756 -0.587
H 3.951 1.538 -2.033
H -5.693 1.966 -1.013
H 2.186 1.378 3.725
H 0.627 0.518 3.776
H -0.062 1.032 0.123
N -5.349 1.795 1.008
H 2.994 0.782 0.429
C 3.016 2.001 -1.702
O 1.367 2.471 1.588
O 2.046 1.024 -1.381
C -3.414 0.499 1.650
C -1.298 -1.193 0.840
H 0.069 -2.808 0.827
C -4.537 1.274 1.927
O -2.077 -0.511 -0.125
C -0.402 -2.152 0.094
C -5.035 1.540 -0.268
C 1.607 -2.420 -1.311
C 2.489 0.172 -0.324
H -2.790 0.146 2.455
C 1.136 1.319 1.878
O -0.541 -0.306 1.619
H -1.957 -1.705 1.542

COCN1[C@@H](C(C)=O)O[C@@H](Oc2ccncc2)C[C@@H]1/C=C/N, C15H21N3O4

Frequencies (harmonic, cm-1): 29, 47, 49, 59, 63, 68, 82, 103, 120, 142, 163, 168, 176, 204, 216, 222, 236, 270, 281, 303, 328, 352, 362, 386, 400, 423, 461, 488, 504, 514, 542, 548, 591, 612, 618, 650, 674, 729, 746, 760, 806, 809, 845, 849, 869, 880, 917, 958, 963, 979, 993, 1002, 1004, 1009, 1021, 1045, 1059, 1064, 1081, 1088, 1104, 1117, 1121, 1144, 1148, 1183, 1206, 1210, 1233, 1238, 1240, 1256, 1265, 1275, 1281, 1296, 1329, 1332, 1350, 1364, 1367, 1387, 1388, 1400, 1421, 1426, 1431, 1435, 1451, 1470, 1472, 1482, 1489, 1500, 1517, 1530, 1533, 1619, 1639, 1657, 1732, 1779, 2994, 3002, 3024, 3028, 3032, 3044, 3049, 3053, 3067, 3122, 3139, 3140, 3146, 3163, 3168, 3175, 3180, 3213, 3242, 3570, 3678
Zero-point energy: 939 kJ/mol
Entropy at 298.15 K (vibrations below 60 cm^-1 counted as 60): 640.6 J/(mol K)
Rotational constants (GHz): 0.422, 0.195, 0.168

43
COCN1[C@@H](C(C)=O)O[C@@H](Oc2ccncc2)C[C@@H]1/C=C/N
N -2.644 -4.619 -0.387
C 0.371 -0.570 -1.438
O -3.796 0.549 0.259
H -1.946 2.552 -1.148
H -3.596 -4.544 -0.701
H -0.086 -3.784 -0.496
O 0.108 0.797 1.939
O 1.330 0.018 -2.274
H 1.605 -2.092 -0.590
C -1.015 -0.075 2.050
H 0.236 -2.137 1.591
H -1.912 0.521 2.251
C 4.167 2.231 -2.250
H -0.141 -1.283 -2.092
H -3.059 2.967 0.188
O -0.554 0.417 -1.034
C -2.673 0.893 -0.032
H -2.774 -2.755 0.544
C -2.242 2.325 -0.125
C 0.294 1.533 3.130
C 2.179 0.980 -1.815
H 5.024 2.452 -2.874
H 2.905 3.269 0.539
C -0.784 -3.108 -0.011
H -2.094 -0.933 -0.970
H -0.582 2.150 3.354
C 0.952 -1.293 -0.238
C -2.080 -3.430 0.057
C 3.273 1.247 -2.634
H 1.535 -0.600 0.363
N 4.055 2.953 -1.129
H 1.198 1.575 0.023
H -2.077 -5.151 -1.027
H 1.157 2.176 2.984
C 2.998 2.680 -0.365
H -0.856 -0.750 2.897
C 2.029 1.721 -0.647
C -0.189 -1.874 0.619
C -1.628 -0.186 -0.320
H 0.480 0.869 3.979
H 3.408 0.689 -3.549
N -1.217 -0.861 0.885
H -1.357 2.481 0.493